Conformers of CC(=O)[C@]1(OC[C@@H]2CCCN[C@H]3CCC[C@@H]3C2)CC[C@H](O)C1 (calculated, isolated molecules, atoms numbered as in the SMILES, hydrogens last, ±0.4 kJ/mol)

| conformer | shape | energy above the lowest (kJ/mol) |
| --- | --- | --- |
| 1 | C1-C2-C4-O5 34°; C2-C4-O5-C6 72°; C4-O5-C6-C7 -179°; O5-C6-C7-C8 -170°; C19-C20-O21-H51 -67°; hydrogen bond O21-H···O3 2.04 Å | 0.00 |
| 2 | C1-C2-C4-O5 16°; C2-C4-O5-C6 -177°; C4-O5-C6-C7 161°; O5-C6-C7-C8 -58°; C19-C20-O21-H51 -88°; hydrogen bond O21-H···O3 1.94 Å | 2.89 |
| 3 | C1-C2-C4-O5 -35°; C2-C4-O5-C6 -71°; C4-O5-C6-C7 -179°; O5-C6-C7-C8 63°; C19-C20-O21-H51 -43°; hydrogen bond O21-H···O3 2.12 Å | 14.37 |
| 4 | C1-C2-C4-O5 -43°; C2-C4-O5-C6 -69°; C4-O5-C6-C7 173°; O5-C6-C7-C8 -65°; C19-C20-O21-H51 65° | 14.65 |
| 5 | C1-C2-C4-O5 -44°; C2-C4-O5-C6 -67°; C4-O5-C6-C7 179°; O5-C6-C7-C8 -62°; C19-C20-O21-H51 174° | 17.88 |